Computed positions (Å), relaxed molecules. Atoms in the order of the SMILES, hydrogens last

[N-]=[N+]=NCC(=O)CC1CC1

atom x y z
N1 -2.488 -1.022 3.593
N2 -2.382 -1.477 2.562
N3 -2.406 -2.060 1.471
C4 -1.219 -1.867 0.654
C5 -0.963 -0.420 0.257
O6 -1.543 0.489 0.798
C7 0.059 -0.220 -0.839
C8 0.542 1.196 -0.945
C9 1.694 1.636 -0.093
C10 1.875 1.467 -1.578
H11 -1.355 -2.471 -0.240
H12 -0.316 -2.238 1.155
H13 -0.409 -0.550 -1.773
H14 0.898 -0.902 -0.670
H15 -0.235 1.928 -1.110
H16 1.674 2.637 0.308
H17 2.147 0.898 0.552
H18 2.449 0.618 -1.919
H19 1.981 2.356 -2.180

Double bonds: N1=N2, N2=N3, C5=O6

Angles: N1–N2–N3 172°, N2–N3–C4 115°, N3–C4–C5 114°, C4–C5–O6 121°, C4–C5–C7 115°, O6–C5–C7 123°, C5–C7–C8 113°, C7–C8–C9 119°, C7–C8–C10 119°, C9–C8–C10 60°, C8–C9–C10 60°, C8–C10–C9 60°

C=CC/C=C/N(C)COC(F)(F)F

atom x y z
C1 -0.638 -2.787 3.514
C2 -0.012 -2.020 2.623
C3 -0.116 -0.523 2.574
C4 -0.687 -0.046 1.270
C5 -0.014 0.765 0.448
N6 -0.481 1.305 -0.752
C7 -1.753 0.825 -1.253
C8 0.492 1.611 -1.714
O9 0.974 0.371 -2.339
C10 1.941 0.533 -3.241
F11 2.289 -0.650 -3.718
F12 3.036 1.113 -2.726
F13 1.561 1.302 -4.274
H14 -0.540 -3.863 3.500
H15 -1.264 -2.352 4.284
H16 0.603 -2.480 1.858
H17 -0.734 -0.186 3.409
H18 0.874 -0.081 2.710
H19 -1.674 -0.405 1.008
H20 0.984 1.095 0.710
H21 -2.528 1.019 -0.514
H22 -1.998 1.367 -2.163
H23 -1.732 -0.246 -1.470
H24 1.346 2.100 -1.248
H25 0.071 2.231 -2.502

Double bonds: C1=C2, C4=C5

Angles: C1–C2–C3 124°, C2–C3–C4 112°, C3–C4–C5 122°, C4–C5–N6 126°, C5–N6–C7 118°, C5–N6–C8 116°, C7–N6–C8 116°, N6–C8–O9 110°, C8–O9–C10 115°, O9–C10–F11 109°, O9–C10–F12 113°, O9–C10–F13 113°, F11–C10–F12 108°, F11–C10–F13 108°, F12–C10–F13 106°

C4=C5 E: C3 and N6 on opposite sides